Calculated forces (±0.009 eV/Å), one bond to hydrogen stretched or pressed. Atoms in the order of the SMILES, hydrogens last

molecule,bond,relaxed length (Å),length (Å),"force on H, away from its neighbour (eV/Å)",energy above the relaxed shape (eV)
C[Si](C)(C)CP(C)(C)=O,C4–H18,1.092,1.201,-2.629,0.159
C[Si](C)(C)/C=C\OP(=O)(O)O,C4–H18,1.091,1.004,3.707,0.149
C#CC/N=C/C=C\c1ccc(F)cc1,C3–H17,1.091,1.310,-3.853,0.519